## Bond dissociation enthalpy by substituent, calculated (gas phase, 298.15 K, ±2 kJ/mol)

substituent,molecule,product,bond dissociation enthalpy (kJ/mol)
chloro,O=C(CCl)Nc1cccc([N+](=O)[O-])c1,O=[C]CCl + [NH]c1cccc([N+](=O)[O-])c1,362
methoxycarbonyl,COC(=O)CC(=O)Nc1cccc([N+](=O)[O-])c1,COC(=O)C[C]=O + [NH]c1cccc([N+](=O)[O-])c1,372
ethynyl,C#CCC(=O)Nc1cccc([N+](=O)[O-])c1,C#CC[C]=O + [NH]c1cccc([N+](=O)[O-])c1,369
ethyl,CCCC(=O)Nc1cccc([N+](=O)[O-])c1,CCC[C]=O + [NH]c1cccc([N+](=O)[O-])c1,356
methylsulfonyl,CS(=O)(=O)CC(=O)Nc1cccc([N+](=O)[O-])c1,CS(=O)(=O)C[C]=O + [NH]c1cccc([N+](=O)[O-])c1,374
formyl,O=CCC(=O)Nc1cccc([N+](=O)[O-])c1,O=[C]CC=O + [NH]c1cccc([N+](=O)[O-])c1,367
isopropyl,CC(C)CC(=O)Nc1cccc([N+](=O)[O-])c1,CC(C)C[C]=O + [NH]c1cccc([N+](=O)[O-])c1,356
acetyl,CC(=O)CC(=O)Nc1cccc([N+](=O)[O-])c1,CC(=O)C[C]=O + [NH]c1cccc([N+](=O)[O-])c1,368
nitro,O=C(C[N+](=O)[O-])Nc1cccc([N+](=O)[O-])c1,O=[C]C[N+](=O)[O-] + [NH]c1cccc([N+](=O)[O-])c1,365
hydroxymethyl,O=C(CCO)Nc1cccc([N+](=O)[O-])c1,O=[C]CCO + [NH]c1cccc([N+](=O)[O-])c1,360
vinyl,C=CCC(=O)Nc1cccc([N+](=O)[O-])c1,C=CC[C]=O + [NH]c1cccc([N+](=O)[O-])c1,360
methylthio,CSCC(=O)Nc1cccc([N+](=O)[O-])c1,CSC[C]=O + [NH]c1cccc([N+](=O)[O-])c1,365
mercapto,O=C(CS)Nc1cccc([N+](=O)[O-])c1,O=[C]CS + [NH]c1cccc([N+](=O)[O-])c1,362
bromo,O=C(CBr)Nc1cccc([N+](=O)[O-])c1,O=[C]CBr + [NH]c1cccc([N+](=O)[O-])c1,357
carboxy,O=C(O)CC(=O)Nc1cccc([N+](=O)[O-])c1,O=[C]CC(=O)O + [NH]c1cccc([N+](=O)[O-])c1,371
methoxy,COCC(=O)Nc1cccc([N+](=O)[O-])c1,COC[C]=O + [NH]c1cccc([N+](=O)[O-])c1,369
carbamoyl,NC(=O)CC(=O)Nc1cccc([N+](=O)[O-])c1,NC(=O)C[C]=O + [NH]c1cccc([N+](=O)[O-])c1,370
acetoxy,CC(=O)OCC(=O)Nc1cccc([N+](=O)[O-])c1,CC(=O)OC[C]=O + [NH]c1cccc([N+](=O)[O-])c1,362
acetamido,CC(=O)NCC(=O)Nc1cccc([N+](=O)[O-])c1,CC(=O)NC[C]=O + [NH]c1cccc([N+](=O)[O-])c1,374
dimethylamino,CN(C)CC(=O)Nc1cccc([N+](=O)[O-])c1,CN(C)C[C]=O + [NH]c1cccc([N+](=O)[O-])c1,366

substituent,molecule,product,bond dissociation enthalpy (kJ/mol)
chloro,O=C(CCl)c1cccc(O)c1,O=C([CH]Cl)c1cccc(O)c1 + [H],377
formyl,O=CCC(=O)c1cccc(O)c1,O=C[CH]C(=O)c1cccc(O)c1 + [H],376
mercapto,O=C(CS)c1cccc(O)c1,O=C([CH]S)c1cccc(O)c1 + [H],338
trifluoromethyl,O=C(CC(F)(F)F)c1cccc(O)c1,O=C([CH]C(F)(F)F)c1cccc(O)c1 + [H],412
nitro,O=C(C[N+](=O)[O-])c1cccc(O)c1,O=C([CH][N+](=O)[O-])c1cccc(O)c1 + [H],410
methylsulfonyl,CS(=O)(=O)CC(=O)c1cccc(O)c1,CS(=O)(=O)[CH]C(=O)c1cccc(O)c1 + [H],415
benzyl,O=C(CCc1ccccc1)c1cccc(O)c1,O=C([CH]Cc1ccccc1)c1cccc(O)c1 + [H],384
ethyl,CCCC(=O)c1cccc(O)c1,CC[CH]C(=O)c1cccc(O)c1 + [H],385
isopropyl,CC(C)CC(=O)c1cccc(O)c1,CC(C)[CH]C(=O)c1cccc(O)c1 + [H],385
aminomethyl,NCCC(=O)c1cccc(O)c1,NC[CH]C(=O)c1cccc(O)c1 + [H],391
carboxy,O=C(O)CC(=O)c1cccc(O)c1,O=C(O)[CH]C(=O)c1cccc(O)c1 + [H],382
bromo,O=C(CBr)c1cccc(O)c1,O=C([CH]Br)c1cccc(O)c1 + [H],384
H,CC(=O)c1cccc(O)c1,[CH2]C(=O)c1cccc(O)c1 + [H],404
methoxycarbonyl,COC(=O)CC(=O)c1cccc(O)c1,COC(=O)[CH]C(=O)c1cccc(O)c1 + [H],401
ethynyl,C#CCC(=O)c1cccc(O)c1,C#C[CH]C(=O)c1cccc(O)c1 + [H],361
acetoxy,CC(=O)OCC(=O)c1cccc(O)c1,CC(=O)O[CH]C(=O)c1cccc(O)c1 + [H],378
acetyl,CC(=O)CC(=O)c1cccc(O)c1,CC(=O)[CH]C(=O)c1cccc(O)c1 + [H],389
fluoro,O=C(CF)c1cccc(O)c1,O=C([CH]F)c1cccc(O)c1 + [H],379
cyano,N#CCC(=O)c1cccc(O)c1,N#C[CH]C(=O)c1cccc(O)c1 + [H],378
methoxy,COCC(=O)c1cccc(O)c1,CO[CH]C(=O)c1cccc(O)c1 + [H],351

substituent,molecule,product,bond dissociation enthalpy (kJ/mol)
aminomethyl,N#CCNc1cccc(CN)c1,N#CCNc1c[c]cc(CN)c1 + [H],471
mercapto,N#CCNc1cccc(S)c1,N#CCNc1c[c]cc(S)c1 + [H],472
nitro,N#CCNc1cccc([N+](=O)[O-])c1,N#CCNc1c[c]cc([N+](=O)[O-])c1 + [H],475
dimethylamino,CN(C)c1cccc(NCC#N)c1,CN(C)c1c[c]cc(NCC#N)c1 + [H],470
benzyl,N#CCNc1cccc(Cc2ccccc2)c1,N#CCNc1c[c]cc(Cc2ccccc2)c1 + [H],471
ethynyl,C#Cc1cccc(NCC#N)c1,C#Cc1c[c]cc(NCC#N)c1 + [H],473
methoxy,COc1cccc(NCC#N)c1,COc1c[c]cc(NCC#N)c1 + [H],471
hydroxymethyl,N#CCNc1cccc(CO)c1,N#CCNc1c[c]cc(CO)c1 + [H],472
carbamoyl,N#CCNc1cccc(C(N)=O)c1,N#CCNc1c[c]cc(C(N)=O)c1 + [H],472
acetamido,CC(=O)Nc1cccc(NCC#N)c1,CC(=O)Nc1c[c]cc(NCC#N)c1 + [H],472
cyano,N#CCNc1cccc(C#N)c1,N#CCNc1c[c]cc(C#N)c1 + [H],475
tert-butyl,CC(C)(C)c1cccc(NCC#N)c1,CC(C)(C)c1c[c]cc(NCC#N)c1 + [H],470
acetyl,CC(=O)c1cccc(NCC#N)c1,CC(=O)c1c[c]cc(NCC#N)c1 + [H],473
amino,N#CCNc1cccc(N)c1,N#CCNc1c[c]cc(N)c1 + [H],471
phenyl,N#CCNc1cccc(-c2ccccc2)c1,N#CCNc1c[c]cc(-c2ccccc2)c1 + [H],471
methylthio,CSc1cccc(NCC#N)c1,CSc1c[c]cc(NCC#N)c1 + [H],471
trifluoromethyl,N#CCNc1cccc(C(F)(F)F)c1,N#CCNc1c[c]cc(C(F)(F)F)c1 + [H],474
carboxy,N#CCNc1cccc(C(=O)O)c1,N#CCNc1c[c]cc(C(=O)O)c1 + [H],473
H,N#CCNc1ccccc1,N#CCNc1c[c]ccc1 + [H],471
acetoxy,CC(=O)Oc1cccc(NCC#N)c1,CC(=O)Oc1c[c]cc(NCC#N)c1 + [H],473